Bond dissociation enthalpies, calculated (isolated molecules, 298.15 K, ±1.8 kJ/mol):

**C#CCC(O)CO**

{"bond": "C-C", "radicals_formed": "C#C[CH2] + O[CH]CO", "bond_dissociation_enthalpy_kj_per_mol": 318.7}
{"bond": "C-C", "radicals_formed": "C#CC[CH]O + [CH2]O", "bond_dissociation_enthalpy_kj_per_mol": 359.5}
{"bond": "C-H", "radicals_formed": "C#C[CH]C(O)CO + hydrogen atom ([H])", "bond_dissociation_enthalpy_kj_per_mol": 377.6}
{"bond": "C-H", "radicals_formed": "C#CCC(O)[CH]O + hydrogen atom ([H])", "bond_dissociation_enthalpy_kj_per_mol": 398.2}
{"bond": "C-H", "radicals_formed": "C#CC[C](O)CO + hydrogen atom ([H])", "bond_dissociation_enthalpy_kj_per_mol": 398.9}
{"bond": "C-O", "radicals_formed": "C#CCC([CH2])O + hydroxyl radical ([OH])", "bond_dissociation_enthalpy_kj_per_mol": 403.2}
{"bond": "C-O", "radicals_formed": "C#CC[CH]CO + hydroxyl radical ([OH])", "bond_dissociation_enthalpy_kj_per_mol": 414.0}
{"bond": "O-H", "radicals_formed": "C#CCC(O)C[O] + hydrogen atom ([H])", "bond_dissociation_enthalpy_kj_per_mol": 444.7}
{"bond": "O-H", "radicals_formed": "C#CCC([O])CO + hydrogen atom ([H])", "bond_dissociation_enthalpy_kj_per_mol": 453.0}
{"bond": "C-C", "radicals_formed": "[C]#C + [CH2]C(O)CO", "bond_dissociation_enthalpy_kj_per_mol": 528.1}
{"bond": "C-H", "radicals_formed": "[C]#CCC(O)CO + hydrogen atom ([H])", "bond_dissociation_enthalpy_kj_per_mol": 557.4}

**C#CCCC(CN)CO**

{"bond": "C-C", "radicals_formed": "C#C[CH2] + [CH2]C(CN)CO", "bond_dissociation_enthalpy_kj_per_mol": 325.8}
{"bond": "C-C", "radicals_formed": "C#CCC[CH]CO + [CH2]N", "bond_dissociation_enthalpy_kj_per_mol": 350.4}
{"bond": "C-N", "radicals_formed": "C#CCCC([CH2])CO + amino radical ([NH2])", "bond_dissociation_enthalpy_kj_per_mol": 364.7}
{"bond": "C-C", "radicals_formed": "C#CCC[CH]CN + [CH2]O", "bond_dissociation_enthalpy_kj_per_mol": 367.0}
{"bond": "C-H", "radicals_formed": "C#C[CH]CC(CN)CO + hydrogen atom ([H])", "bond_dissociation_enthalpy_kj_per_mol": 370.8}
{"bond": "C-C", "radicals_formed": "C#CC[CH2] + NC[CH]CO", "bond_dissociation_enthalpy_kj_per_mol": 378.0}
{"bond": "C-H", "radicals_formed": "C#CCCC([CH]N)CO + hydrogen atom ([H])", "bond_dissociation_enthalpy_kj_per_mol": 389.8}
{"bond": "C-H", "radicals_formed": "C#CCCC([CH]O)CN + hydrogen atom ([H])", "bond_dissociation_enthalpy_kj_per_mol": 390.6}
{"bond": "C-O", "radicals_formed": "C#CCCC([CH2])CN + hydroxyl radical ([OH])", "bond_dissociation_enthalpy_kj_per_mol": 404.2}
{"bond": "C-H", "radicals_formed": "C#CCC[C](CN)CO + hydrogen atom ([H])", "bond_dissociation_enthalpy_kj_per_mol": 411.6}
{"bond": "N-H", "radicals_formed": "C#CCCC(C[NH])CO + hydrogen atom ([H])", "bond_dissociation_enthalpy_kj_per_mol": 414.0}
{"bond": "C-H", "radicals_formed": "C#CC[CH]C(CN)CO + hydrogen atom ([H])", "bond_dissociation_enthalpy_kj_per_mol": 414.9}
{"bond": "O-H", "radicals_formed": "C#CCCC(CN)C[O] + hydrogen atom ([H])", "bond_dissociation_enthalpy_kj_per_mol": 446.8}
{"bond": "C-C", "radicals_formed": "[C]#C + [CH2]CC(CN)CO", "bond_dissociation_enthalpy_kj_per_mol": 522.0}
{"bond": "C-H", "radicals_formed": "[C]#CCCC(CN)CO + hydrogen atom ([H])", "bond_dissociation_enthalpy_kj_per_mol": 553.3}

**C=C(C)C(C)CO**

{"bond": "C-C", "radicals_formed": "C=C(C)[CH]C + [CH2]O", "bond_dissociation_enthalpy_kj_per_mol": 307.4}
{"bond": "C-C", "radicals_formed": "C=C(C)[CH]CO + methyl radical ([CH3])", "bond_dissociation_enthalpy_kj_per_mol": 327.8}
{"bond": "C-H", "radicals_formed": "C=C(C)[C](C)CO + hydrogen atom ([H])", "bond_dissociation_enthalpy_kj_per_mol": 365.1}
{"bond": "C-H", "radicals_formed": "[CH2]C(=C)C(C)CO + hydrogen atom ([H])", "bond_dissociation_enthalpy_kj_per_mol": 371.0}
{"bond": "C-H", "radicals_formed": "C=C(C)C(C)[CH]O + hydrogen atom ([H])", "bond_dissociation_enthalpy_kj_per_mol": 394.7}
{"bond": "C-O", "radicals_formed": "[CH2]C(C)C(=C)C + hydroxyl radical ([OH])", "bond_dissociation_enthalpy_kj_per_mol": 400.3}
{"bond": "C-C", "radicals_formed": "C=[C]C + C[CH]CO", "bond_dissociation_enthalpy_kj_per_mol": 409.7}
{"bond": "C-C", "radicals_formed": "C=[C]C(C)CO + methyl radical ([CH3])", "bond_dissociation_enthalpy_kj_per_mol": 413.4}
{"bond": "C-H", "radicals_formed": "[CH2]C(CO)C(=C)C + hydrogen atom ([H])", "bond_dissociation_enthalpy_kj_per_mol": 426.6}
{"bond": "O-H", "radicals_formed": "C=C(C)C(C)C[O] + hydrogen atom ([H])", "bond_dissociation_enthalpy_kj_per_mol": 444.6}
{"bond": "C-H", "radicals_formed": "[CH]=C(C)C(C)CO + hydrogen atom ([H])", "bond_dissociation_enthalpy_kj_per_mol": 468.2}

**C=C(C)CCCO**

{"bond": "C-C", "radicals_formed": "[CH2]C(=C)C + [CH2]CO", "bond_dissociation_enthalpy_kj_per_mol": 322.5}
{"bond": "C-H", "radicals_formed": "C=C(C)[CH]CCO + hydrogen atom ([H])", "bond_dissociation_enthalpy_kj_per_mol": 362.0}
{"bond": "C-C", "radicals_formed": "[CH2]CC(=C)C + [CH2]O", "bond_dissociation_enthalpy_kj_per_mol": 365.3}
{"bond": "C-H", "radicals_formed": "[CH2]C(=C)CCCO + hydrogen atom ([H])", "bond_dissociation_enthalpy_kj_per_mol": 372.3}
{"bond": "C-H", "radicals_formed": "C=C(C)CC[CH]O + hydrogen atom ([H])", "bond_dissociation_enthalpy_kj_per_mol": 396.9}
{"bond": "C-O", "radicals_formed": "[CH2]CCC(=C)C + hydroxyl radical ([OH])", "bond_dissociation_enthalpy_kj_per_mol": 397.0}
{"bond": "C-C", "radicals_formed": "C=[C]C + [CH2]CCO", "bond_dissociation_enthalpy_kj_per_mol": 415.0}
{"bond": "C-C", "radicals_formed": "C=[C]CCCO + methyl radical ([CH3])", "bond_dissociation_enthalpy_kj_per_mol": 417.0}
{"bond": "C-H", "radicals_formed": "C=C(C)C[CH]CO + hydrogen atom ([H])", "bond_dissociation_enthalpy_kj_per_mol": 418.3}
{"bond": "O-H", "radicals_formed": "C=C(C)CCC[O] + hydrogen atom ([H])", "bond_dissociation_enthalpy_kj_per_mol": 443.3}
{"bond": "C-H", "radicals_formed": "[CH]=C(C)CCCO + hydrogen atom ([H])", "bond_dissociation_enthalpy_kj_per_mol": 469.0}